Distorted molecules, computed positions (Å) and forces (eV/Å, ±0.009). Atoms in the order of the SMILES, hydrogens last

O=CC/C(F)=N/O:

Energy above the relaxed shape: 2.13 eV

atom	x (Å)	y (Å)	z (Å)	Fx (eV/Å)	Fy (eV/Å)	Fz (eV/Å)
O1	-2.54	1.46	-0.39	-0.16	-0.03	0.07
C2	-1.49	1.12	0.09	-0.47	0.70	-0.17
C3	-0.33	0.61	-0.73	-2.87	2.59	-2.08
C4	0.08	-0.58	-0.21	13.52	0.65	5.46
F5	-0.44	-1.67	-0.09	-4.14	-4.68	-0.33
N6	1.48	-0.54	0.39	-5.18	0.71	-2.48
O7	1.85	-1.77	0.93	-0.71	0.00	-0.29
H8	-1.31	1.17	1.18	0.07	-0.07	-0.02
H9	0.42	1.40	-0.78	0.32	-0.55	0.26
H10	-0.68	0.38	-1.74	-0.37	0.62	-0.38
H11	2.73	-1.59	1.25	-0.01	0.07	-0.04

N#CCSCC(F)(F)F:

Energy above the relaxed shape: 8.36 eV

atom	x (Å)	y (Å)	z (Å)	Fx (eV/Å)	Fy (eV/Å)	Fz (eV/Å)
N1	1.09	2.68	0.14	7.24	19.70	-14.76
C2	0.81	1.89	0.72	-7.36	-19.86	15.42
C3	0.30	0.78	1.53	-17.44	23.84	0.86
S4	-1.11	0.05	0.87	-3.30	0.94	4.55
C5	-0.72	-0.05	-0.72	-2.70	0.70	-4.06
C6	-0.16	-1.30	-0.97	7.71	-7.32	-1.47
F7	0.26	-1.65	-2.34	-2.08	1.22	3.59
F8	1.30	-1.36	-0.32	-3.80	0.34	-1.21
F9	-0.78	-2.47	-0.43	1.27	3.54	-1.79
H10	0.08	1.10	2.74	0.30	-0.45	-3.55
H11	0.78	0.19	1.61	19.84	-22.81	2.96
H12	-1.80	-0.41	-1.03	1.29	1.70	-0.76
H13	-0.23	0.86	-1.21	-0.97	-1.53	0.21

O=[N+]([O-])c1ccc(/N=C/C=C/C(F)(F)F)cc1:

Energy above the relaxed shape: 0.28 eV

atom	x (Å)	y (Å)	z (Å)	Fx (eV/Å)	Fy (eV/Å)	Fz (eV/Å)
O1	3.54	2.91	-3.29	0.01	0.01	-0.01
N2	3.79	1.94	-2.59	0.01	-0.03	0.02
O3	4.83	1.30	-2.62	-0.02	0.02	0.00
C4	2.75	1.51	-1.65	-0.01	-0.01	0.00
C5	1.56	2.21	-1.59	0.02	0.00	0.00
C6	0.58	1.79	-0.70	0.01	-0.02	-0.01
C7	0.80	0.68	0.11	0.00	0.03	-0.01
N8	-0.19	0.28	1.04	-0.01	-0.02	-0.01
C9	-1.06	-0.57	0.66	0.03	0.01	0.06
C10	-2.10	-1.01	1.58	0.03	0.00	-0.05
C11	-3.02	-1.90	1.20	0.09	0.46	-0.10
C12	-4.10	-2.38	2.11	0.01	4.28	-0.73
F13	-5.31	-2.12	1.60	-0.50	0.51	-0.25
F14	-4.03	-3.60	2.26	0.36	-5.88	0.69
F15	-4.04	-1.83	3.32	0.00	0.61	0.43
C16	2.01	-0.01	0.04	-0.02	-0.01	0.03
C17	2.99	0.40	-0.84	0.02	0.02	-0.03
H18	1.41	3.06	-2.23	0.00	0.00	0.00
H19	-0.36	2.33	-0.63	-0.01	0.00	0.00
H20	-1.06	-0.99	-0.35	0.00	-0.01	-0.02
H21	-2.09	-0.59	2.57	-0.01	0.01	-0.02
H22	-3.04	-2.33	0.21	0.00	0.00	0.01
H23	2.18	-0.86	0.69	0.00	0.00	0.00
H24	3.94	-0.11	-0.92	0.00	-0.01	0.00